Geometry and vibrations, calculated (isolated molecules, Å, at the energy minimum)

**NN[C@H]1CC[C@H](OC[C@@H]2NCC[C@H]2O[C@]23CCO[C@@H]2CC3)C1, C16H29N3O3**

51
C16H29N3O3
N 2.65 5.66 -0.60
N 1.40 4.99 -0.77
C 1.23 3.82 0.07
C 0.99 4.17 1.54
C 0.40 2.88 2.12
C -0.31 2.17 0.94
O 0.23 0.89 0.68
C -0.14 -0.06 1.66
C 0.58 -1.37 1.39
N 2.03 -1.26 1.63
C 2.71 -1.63 0.38
C 1.74 -2.55 -0.35
C 0.41 -1.86 -0.06
O -0.74 -2.68 -0.14
C -1.52 -2.47 -1.32
C -2.34 -1.21 -1.12
C -3.39 -1.79 -0.10
O -3.37 -3.25 -0.15
C -2.62 -3.49 -1.31
C -1.62 -4.56 -1.78
C -0.89 -3.34 -2.46
C -0.03 3.05 -0.28
H 3.37 4.99 -0.32
H 2.54 6.30 0.17
H 1.37 4.71 -1.74
H 2.10 3.15 0.01
H 0.25 4.98 1.57
H 1.88 4.50 2.07
H -0.26 3.06 2.96
H 1.21 2.22 2.45
H -1.39 2.07 1.12
H -1.23 -0.22 1.63
H 0.12 0.29 2.66
H 0.13 -2.12 2.04
H 2.29 -1.92 2.35
H 3.67 -2.09 0.60
H 2.89 -0.73 -0.20
H 1.73 -3.55 0.10
H 1.96 -2.65 -1.41
H 0.30 -1.00 -0.72
H -1.80 -0.36 -0.71
H -2.83 -0.91 -2.05
H -4.39 -1.44 -0.33
H -3.14 -1.51 0.93
H -3.25 -3.28 -2.19
H -1.02 -4.97 -0.97
H -2.00 -5.35 -2.42
H -1.31 -3.11 -3.44
H 0.19 -3.36 -2.50
H -0.84 3.77 -0.42
H 0.06 2.44 -1.18

Harmonic vibrations (cm^-1): 7, 10, 25, 30, 52, 81, 95, 115, 128, 146, 151, 157, 201, 212, 229, 247, 262, 304, 317, 328, 351, 385, 414, 447, 459, 470, 494, 495, 534, 575, 594, 633, 638, 673, 680, 713, 774, 789, 804, 827, 837, 843, 854, 866, 884, 886, 902, 903, 923, 927, 941, 948, 959, 963, 981, 997, 1007, 1015, 1017, 1028, 1048, 1059, 1079, 1104, 1111, 1122, 1134, 1140, 1143, 1151, 1155, 1171, 1176, 1188, 1192, 1203, 1209, 1214, 1215, 1224, 1231, 1241, 1247, 1254, 1272, 1287, 1296, 1301, 1302, 1306, 1313, 1320, 1333, 1338, 1346, 1357, 1363, 1369, 1370, 1381, 1396, 1413, 1426, 1431, 1440, 1467, 1478, 1481, 1487, 1494, 1496, 1499, 1508, 1510, 1513, 1516, 1520, 1681, 2930, 2969, 2975, 3000, 3037, 3039, 3041, 3042, 3043, 3051, 3056, 3057, 3059, 3071, 3090, 3100, 3103, 3108, 3111, 3111, 3114, 3115, 3129, 3166, 3178, 3419, 3523, 3545, 3561
Zero-point energy: 1198 kJ/mol
Entropy at 298.15 K (vibrations below 60 cm^-1 counted as 60): 629.5 J/(mol K)
Rotational constants (GHz): 0.492, 0.136, 0.126

**NN[C@H]1CC[C@H](OCc2nn[nH]n2)[C@H]1Sc1n[nH]c2c1CCC2, C13H20N8OS**

43
C13H20N8OS
N -0.28 -1.14 4.77
N -0.78 0.14 4.42
C -1.41 0.22 3.12
C -1.77 1.66 2.75
C -2.13 1.58 1.27
C -1.36 0.38 0.69
O -2.33 -0.53 0.15
C -1.76 -1.48 -0.74
C -1.64 -0.93 -2.12
N -0.61 -0.15 -2.55
N -0.89 0.16 -3.80
N -2.04 -0.43 -4.06
N -2.55 -1.12 -3.06
C -0.62 -0.27 1.88
S 1.10 0.31 2.00
C 1.70 -0.41 0.51
N 1.74 -1.74 0.36
N 2.20 -1.92 -0.90
C 2.48 -0.75 -1.52
C 2.17 0.25 -0.64
C 2.29 1.59 -1.30
C 3.11 1.23 -2.57
C 2.87 -0.28 -2.88
H -1.06 -1.71 5.05
H 0.17 -1.59 3.97
H -0.00 0.78 4.48
H -2.32 -0.37 3.15
H -2.57 2.05 3.37
H -0.89 2.29 2.90
H -1.92 2.50 0.73
H -3.20 1.36 1.15
H -0.66 0.67 -0.09
H -0.78 -1.81 -0.39
H -2.43 -2.33 -0.76
H -2.48 -0.36 -4.96
H -0.60 -1.35 1.79
H 2.34 -2.86 -1.23
H 1.30 1.97 -1.57
H 2.79 2.34 -0.70
H 4.17 1.37 -2.36
H 2.85 1.86 -3.42
H 2.04 -0.41 -3.57
H 3.75 -0.76 -3.29

Harmonic vibrations (cm^-1): 12, 22, 26, 37, 48, 67, 74, 93, 123, 136, 144, 167, 187, 195, 216, 224, 255, 274, 335, 349, 356, 375, 433, 436, 470, 483, 510, 516, 555, 571, 580, 608, 664, 672, 692, 704, 723, 740, 758, 771, 802, 830, 852, 854, 886, 902, 913, 924, 942, 972, 995, 1005, 1007, 1036, 1044, 1050, 1065, 1066, 1087, 1107, 1120, 1124, 1136, 1160, 1162, 1170, 1175, 1189, 1189, 1208, 1236, 1240, 1242, 1258, 1262, 1283, 1293, 1303, 1314, 1323, 1329, 1335, 1342, 1347, 1358, 1382, 1383, 1386, 1399, 1415, 1452, 1484, 1486, 1489, 1490, 1499, 1506, 1510, 1516, 1540, 1554, 1603, 1671, 3019, 3040, 3041, 3047, 3047, 3058, 3061, 3068, 3094, 3097, 3101, 3115, 3122, 3126, 3127, 3430, 3524, 3569, 3656, 3680
Zero-point energy: 932 kJ/mol
Entropy at 298.15 K (vibrations below 60 cm^-1 counted as 60): 634.5 J/(mol K)
Rotational constants (GHz): 0.341, 0.201, 0.153